Calculated vibrations (gas phase, harmonic):

**O=C[C@@H](/C=C\c1ccncc1)CC(=O)O, C11H11NO3**

Harmonic vibrations (cm^-1): 20, 30, 34, 56, 85, 110, 129, 166, 207, 276, 307, 347, 386, 402, 463, 484, 516, 563, 626, 637, 664, 678, 725, 750, 770, 810, 857, 885, 890, 899, 944, 983, 1004, 1006, 1008, 1027, 1079, 1090, 1107, 1135, 1169, 1218, 1223, 1236, 1244, 1258, 1291, 1318, 1359, 1367, 1408, 1432, 1437, 1446, 1460, 1530, 1596, 1644, 1693, 1779, 1817, 2952, 3062, 3091, 3121, 3141, 3163, 3174, 3176, 3194, 3200, 3773
Zero-point energy: 533 kJ/mol
Entropy at 298.15 K (vibrations below 60 cm^-1 counted as 60): 501.0 J/(mol K)
Rotational constants (GHz): 1.105, 0.313, 0.273

**C=C(C)CC(=O)OC(=O)Cc1ccc(C#N)cc1, C14H13NO3**

Harmonic vibrations (cm^-1): 15, 32, 41, 52, 61, 84, 92, 121, 146, 151, 188, 225, 263, 276, 340, 360, 378, 408, 429, 436, 473, 494, 540, 548, 553, 562, 653, 655, 684, 716, 767, 773, 800, 843, 858, 863, 874, 925, 927, 946, 973, 982, 993, 1009, 1042, 1051, 1072, 1119, 1131, 1168, 1201, 1218, 1220, 1231, 1233, 1313, 1315, 1331, 1354, 1379, 1418, 1443, 1444, 1460, 1467, 1491, 1506, 1548, 1612, 1660, 1711, 1815, 1851, 2280, 3033, 3041, 3083, 3089, 3101, 3135, 3138, 3142, 3178, 3196, 3211, 3212, 3233
Zero-point energy: 630 kJ/mol
Entropy at 298.15 K (vibrations below 60 cm^-1 counted as 60): 565.1 J/(mol K)
Rotational constants (GHz): 0.506, 0.353, 0.235

**C#CCCC(=O)NC(C)=O, C7H9NO2**

Harmonic vibrations (cm^-1): 41, 45, 82, 86, 121, 183, 194, 286, 313, 331, 405, 491, 544, 558, 591, 650, 657, 685, 744, 791, 838, 968, 977, 1041, 1049, 1067, 1084, 1167, 1194, 1304, 1307, 1323, 1404, 1418, 1459, 1470, 1481, 1485, 1509, 1777, 1793, 2179, 3047, 3070, 3073, 3088, 3118, 3147, 3181, 3464, 3599
Zero-point energy: 394 kJ/mol
Entropy at 298.15 K (vibrations below 60 cm^-1 counted as 60): 437.9 J/(mol K)
Rotational constants (GHz): 4.368, 0.515, 0.465

**NC(=O)[C@@H]1C[C@@H](c2ccccc2)CCC1=O, C13H15NO2**

Harmonic vibrations (cm^-1): 30, 41, 46, 81, 87, 151, 170, 224, 259, 282, 299, 321, 386, 410, 430, 462, 478, 502, 539, 573, 606, 628, 653, 698, 711, 721, 768, 774, 798, 850, 858, 902, 913, 925, 980, 987, 992, 1005, 1019, 1050, 1058, 1086, 1102, 1107, 1142, 1162, 1172, 1191, 1201, 1232, 1252, 1269, 1283, 1304, 1310, 1340, 1348, 1359, 1365, 1368, 1390, 1414, 1468, 1478, 1490, 1502, 1534, 1630, 1632, 1653, 1754, 1771, 3014, 3031, 3034, 3049, 3065, 3090, 3107, 3116, 3169, 3173, 3185, 3194, 3206, 3591, 3732
Zero-point energy: 680 kJ/mol
Entropy at 298.15 K (vibrations below 60 cm^-1 counted as 60): 499.8 J/(mol K)
Rotational constants (GHz): 1.184, 0.295, 0.261

**CSC(=O)/C=C/[C@@H](O)Br, C5H7BrO2S**

Harmonic vibrations (cm^-1): 30, 65, 85, 106, 108, 182, 213, 247, 293, 296, 375, 396, 506, 592, 628, 683, 744, 856, 877, 953, 981, 988, 1002, 1075, 1155, 1216, 1250, 1312, 1333, 1357, 1450, 1468, 1478, 1693, 1726, 3066, 3092, 3166, 3168, 3198, 3206, 3838
Zero-point energy: 302 kJ/mol
Entropy at 298.15 K (vibrations below 60 cm^-1 counted as 60): 447.0 J/(mol K)
Rotational constants (GHz): 2.640, 0.311, 0.294

**CSC(=O)/C=C\[C@@H](O)Br, C5H7BrO2S**

Harmonic vibrations (cm^-1): 24, 61, 101, 121, 158, 190, 252, 288, 304, 365, 390, 536, 540, 662, 693, 746, 776, 808, 893, 920, 982, 988, 999, 1068, 1156, 1225, 1288, 1357, 1394, 1444, 1468, 1477, 1527, 1664, 1694, 3067, 3146, 3166, 3169, 3170, 3183, 3458
Zero-point energy: 305 kJ/mol
Entropy at 298.15 K (vibrations below 60 cm^-1 counted as 60): 432.6 J/(mol K)
Rotational constants (GHz): 2.220, 0.391, 0.390